## Isomers, calculated (isolated molecules, 298.15 K)

### C4H7FO2 (±0.17 kcal/mol)

{"isomer": "OOC/C=C/CF", "enthalpy_above_the_lowest_of_these_kcal_per_mol": 0.0}
{"isomer": "OOC/C=C\\CF", "enthalpy_above_the_lowest_of_these_kcal_per_mol": 1.0}

### C15H18Br2F2N2O3 (±0.3 kcal/mol)

{"isomer": "C[C@](Br)(CC(F)F)[C@H]1CC[C@H](C(=O)Nc2nocc2/C=C\\Br)CO1", "enthalpy_above_the_lowest_of_these_kcal_per_mol": 0.0}
{"isomer": "C[C@](Br)(CC(F)F)[C@H]1CC[C@H](C(=O)Nc2nocc2/C=C/Br)CO1", "enthalpy_above_the_lowest_of_these_kcal_per_mol": 0.8}
{"isomer": "C[C@](Br)(CC(F)F)[C@H]1CC[C@@H](C(=O)Nc2nocc2/C=C\\Br)CO1", "enthalpy_above_the_lowest_of_these_kcal_per_mol": 3.5}
{"isomer": "C[C@](Br)(CC(F)F)[C@H]1CC[C@@H](C(=O)Nc2nocc2/C=C/Br)CO1", "enthalpy_above_the_lowest_of_these_kcal_per_mol": 5.1}

### C9H13F2N5OS2 (±0.3 kcal/mol)

{"isomer": "C[C@]1([C@@H](/C=C\\NC(F)F)Oc2nnns2)CSCN1", "enthalpy_above_the_lowest_of_these_kcal_per_mol": 0.0}
{"isomer": "C[C@]1([C@H](/C=C\\NC(F)F)Oc2nnns2)CSCN1", "enthalpy_above_the_lowest_of_these_kcal_per_mol": 1.2}
{"isomer": "C[C@]1([C@@H](/C=C/NC(F)F)Oc2nnns2)CSCN1", "enthalpy_above_the_lowest_of_these_kcal_per_mol": 2.3}
{"isomer": "C[C@]1([C@H](/C=C/NC(F)F)Oc2nnns2)CSCN1", "enthalpy_above_the_lowest_of_these_kcal_per_mol": 3.2}

### C10H13N5O (±0.7 kcal/mol)

{"isomer": "CC(=O)N(c1nccc2nn[nH]c12)C(C)C", "enthalpy_above_the_lowest_of_these_kcal_per_mol": 0.0}
{"isomer": "CN(C)c1c(/C=N/O)c(N)cc2[nH]ncc12", "enthalpy_above_the_lowest_of_these_kcal_per_mol": 39.3}
{"isomer": "COc1nnc2c(C(C)(C)C)nncc2n1", "enthalpy_above_the_lowest_of_these_kcal_per_mol": 40.6}
{"isomer": "O/N=C/[C@]1(/N=N/c2ccccn2)CCCN1", "enthalpy_above_the_lowest_of_these_kcal_per_mol": 64.1}

### C15H22ClNO2 (±0.3 kcal/mol)

{"isomer": "Cl[C@H](O[C@@]12CCCC[C@@H]1CCCCO2)n1cccc1", "enthalpy_above_the_lowest_of_these_kcal_per_mol": 0.0}
{"isomer": "Cl[C@H](O[C@@]12CCCC[C@H]1CCCCO2)n1cccc1", "enthalpy_above_the_lowest_of_these_kcal_per_mol": 1.8}
{"isomer": "Cl[C@H](O[C@]12CCCC[C@@H]1CCCCO2)n1cccc1", "enthalpy_above_the_lowest_of_these_kcal_per_mol": 1.8}
{"isomer": "Cl[C@H](O[C@]12CCCC[C@H]1CCCCO2)n1cccc1", "enthalpy_above_the_lowest_of_these_kcal_per_mol": 3.9}

### C10H9F3OS (±0.7 kcal/mol)

{"isomer": "CC(=O)SCc1ccc(C(F)(F)F)cc1", "enthalpy_above_the_lowest_of_these_kcal_per_mol": 0.0}
{"isomer": "O=C1[C@H](c2cccs2)CC[C@H]1C(F)(F)F", "enthalpy_above_the_lowest_of_these_kcal_per_mol": 10.5}
{"isomer": "O=CCSCc1ccc(C(F)(F)F)cc1", "enthalpy_above_the_lowest_of_these_kcal_per_mol": 13.2}
{"isomer": "C[S@](=O)/C=C/c1ccc(C(F)(F)F)cc1", "enthalpy_above_the_lowest_of_these_kcal_per_mol": 34.8}
{"isomer": "FC(F)(F)O/C(=C\\c1cccs1)C1CC1", "enthalpy_above_the_lowest_of_these_kcal_per_mol": 42.7}
{"isomer": "FC(F)(F)O/C=C\\[C@H]1C[C@H]1c1cccs1", "enthalpy_above_the_lowest_of_these_kcal_per_mol": 45.5}